Acidities, computed (isolated molecules, 298.15 K, from a machine-learned potential, ±1.9 kJ/mol)

**CSCNCC(N)=O**

ion formed	atom	deprotonation enthalpy (kJ/mol)
CSCNCC([NH-])=O	N	1473.0
CSCN[CH-]C(N)=O	C	1544.3

**CSCNCC=O**

ion formed	atom	deprotonation enthalpy (kJ/mol)
CSCN[CH-]C=O	C	1489.1

**CSCNCN**

ion formed	atom	deprotonation enthalpy (kJ/mol)
CSCNC[NH-]	N	1617.2

**CSCNCNC(C)=O**

ion formed	atom	deprotonation enthalpy (kJ/mol)
CSCNC[N-]C(C)=O	N	1481.4
[CH2-]C(=O)NCNCSC	C	1575.9